# Geometry (computed, isolated molecules, Å, at the energy minimum)

42
C13H19N3O4S3
O 1.84 2.35 2.02
C -0.82 2.03 2.73
H -2.76 2.15 1.75
C 1.29 -2.66 -3.02
C -2.34 1.88 2.72
C 1.83 -0.03 -0.15
H 2.44 -0.42 -2.51
S -1.78 -0.36 -1.99
O -1.29 -0.15 3.40
H -0.58 -1.24 2.15
C -0.54 -0.75 -0.77
H 2.50 2.03 -0.33
C 1.56 1.50 -0.19
H -2.24 -1.61 -2.12
H -2.96 -0.18 2.23
C -0.41 0.93 3.70
C -2.57 0.40 3.06
C 0.94 -0.83 -1.11
S 1.42 -2.59 -1.14
H 2.86 -0.21 -0.46
H -0.56 1.26 4.73
H -3.24 0.29 3.92
O -0.86 -3.41 -3.75
C 0.95 1.05 -2.91
H 0.61 0.59 3.56
H 0.50 -4.73 -3.06
H 2.27 -3.00 -3.37
C 0.23 -3.69 -3.31
H 1.73 -0.38 0.87
C 1.05 1.96 1.17
S 0.40 2.04 -1.49
N -0.27 1.82 1.41
O -0.13 -1.45 1.31
H 1.78 1.55 -3.41
H -2.78 2.52 3.47
N -1.05 -0.99 0.38
H 0.10 1.05 -3.59
H -0.85 1.39 0.70
H -0.49 3.01 3.09
N 0.93 -1.37 -3.51
H -0.07 -1.34 -3.63
C 1.35 -0.38 -2.54
SMILES: O=C[C@H]1N[C@H]2CS[C@@H](C(=O)N[C@H]3CCOC3)C[C@]2(/C(S)=N\O)S1